Calculated positions (Å), a relaxed molecule. Atoms in no particular order

26
C10H11NO3S
H -0.483 -1.245 -2.011
C -0.342 0.326 1.394
S 0.904 1.902 -1.994
N 0.619 -2.578 5.134
H 2.940 2.873 -2.469
O 0.183 2.262 -3.170
H -2.567 -0.246 -1.056
C -0.226 -1.537 2.915
O 0.686 2.639 -0.793
C 2.623 1.844 -2.324
H 2.790 1.256 -3.221
C -1.466 -1.732 0.865
C -1.133 -0.421 0.522
H 0.724 0.356 3.260
C 0.241 -2.110 4.143
C 0.111 -0.224 2.585
H -0.074 1.341 1.130
H -2.089 -2.318 0.201
C -1.588 0.159 -0.788
H -1.283 -3.308 2.317
C -0.644 -0.173 -1.933
C -1.019 -2.294 2.052
H -1.017 0.215 -2.878
H -1.694 1.241 -0.709
H 3.124 1.409 -1.465
O 0.685 0.359 -1.711

Bonds of each atom but hydrogen, with their lengths:
C2: C13 1.394, C16 1.388, H17 1.082
S3: O6 1.426, O9 1.426, C10 1.751, O26 1.584
N4: C15 1.159
O6: S3 1.426
C8: C15 1.433, C16 1.395, C22 1.395
O9: S3 1.426
C10: S3 1.751, H5 1.086, H11 1.085, H25 1.085
C12: C13 1.395, H18 1.083, C22 1.387
C13: C2 1.394, C12 1.395, C19 1.503
C15: N4 1.159, C8 1.433
C16: C2 1.388, C8 1.395, H14 1.081
C19: H7 1.093, C13 1.503, C21 1.521, H24 1.090
C21: H1 1.087, C19 1.521, H23 1.088, O26 1.449
C22: C8 1.395, C12 1.387, H20 1.081
O26: S3 1.584, C21 1.449

Double bonds: S3=O6, S3=O9
Triple bond: N4#C15
Aromatic bonds: C2:C13, C2:C16, C8:C16, C8:C22, C12:C13, C12:C22

SMILES: CS(=O)(=O)OCCc1ccc(C#N)cc1

Atoms in the order of the SMILES: C10, S3, O9, O6, O26, C21, C19, C13, C12, C22, C8, C15, N4, C16, C2